Calculated enthalpies of isomers of C9H10ClN (gas phase, 298.15 K, ±0.5 kcal/mol):

isomer	ΔH relative to the lowest isomer listed (kcal/mol)
Nc1cccc(/C=C/CCl)c1	0.0
C/N=C(\C)c1ccc(Cl)cc1	2.7
C/N=C/Cc1ccc(Cl)cc1	5.7
C/N=C(/CCl)c1ccccc1	6.7
ClC/N=C/Cc1ccccc1	7.0